Isomers of C15H16F2N4O3, calculated (gas phase, 298.15 K, machine-learned potential, ±0.015 eV)

isomer,ΔH relative to the lowest isomer listed (eV)
CC(C)[C@H]1N[C@@H]1OC(=O)c1nc(CO)c2cncc(C(F)F)c2n1,0.000
CC(C)[C@H]1N[C@H]1OC(=O)c1nc(CO)c2cncc(C(F)F)c2n1,0.046